Distorted molecules, computed positions (bohr), relaxed positions (bohr), forces (hartree/bohr, ±0.00018) and work on the way back, half of force times distance (hartree). Atoms in the order of the SMILES, hydrogens last

C[Si](C)(C)[C@@H](O)/C=C/C(=O)S(C)(=O)=O:

atom x y z x0 y0 z0 Fx Fy Fz work
C1 -4.050 -2.324 1.253 -4.050 -2.324 1.253 -0.0002 -0.0004 -0.0002 0.0000
Si2 -0.988 -2.703 2.948 -0.988 -2.703 2.948 0.0005 0.0012 0.0004 0.0000
C3 -1.455 -3.878 6.232 -1.455 -3.878 6.232 0.0000 0.0000 0.0001 0.0000
C4 1.240 -4.743 1.156 1.240 -4.743 1.156 -0.0003 -0.0004 -0.0004 0.0000
C5 0.543 0.582 3.212 0.543 0.582 3.212 0.0002 -0.0023 0.0016 0.0000
O6 2.963 0.203 4.322 2.963 0.203 4.322 -0.0003 -0.0002 0.0006 0.0000
C7 0.616 1.750 0.682 0.616 1.750 0.682 0.0039 0.0048 -0.0116 0.0000
C8 2.709 1.979 -0.741 2.709 1.979 -0.741 0.0147 0.0064 -0.0195 0.0000
C9 2.908 3.009 -3.459 2.689 2.970 -3.302 -0.2866 -0.0573 0.2263 0.0503
O10 4.520 3.292 -4.625 4.520 3.292 -4.625 0.2655 0.0458 -0.1895 0.0000
S11 -0.416 3.741 -4.705 -0.416 3.741 -4.705 0.0115 0.0009 -0.0086 0.0000
C12 0.454 4.664 -7.784 0.454 4.664 -7.784 -0.0065 0.0014 -0.0032 0.0000
O13 -1.444 5.886 -3.397 -1.444 5.886 -3.397 -0.0017 0.0029 0.0027 0.0000
O14 -1.862 1.445 -4.858 -1.862 1.445 -4.858 -0.0016 -0.0029 0.0006 0.0000
H15 -3.766 -1.666 -0.681 -3.766 -1.666 -0.681 0.0001 0.0001 -0.0001 0.0000
H16 -5.046 -4.127 1.162 -5.046 -4.127 1.162 0.0000 -0.0001 0.0001 0.0000
H17 -5.289 -0.982 2.210 -5.289 -0.982 2.210 -0.0001 0.0002 0.0002 0.0000
H18 -2.761 -2.675 7.279 -2.761 -2.675 7.279 0.0001 -0.0001 -0.0002 0.0000
H19 -2.227 -5.790 6.223 -2.227 -5.790 6.223 0.0000 -0.0001 0.0002 0.0000
H20 0.338 -3.912 7.246 0.338 -3.912 7.246 -0.0001 -0.0001 -0.0001 0.0000
H21 1.524 -4.031 -0.757 1.524 -4.031 -0.757 -0.0001 0.0000 0.0002 0.0000
H22 0.509 -6.666 1.015 0.509 -6.666 1.015 0.0001 0.0000 -0.0001 0.0000
H23 3.070 -4.817 2.096 3.070 -4.817 2.096 0.0003 0.0000 0.0002 0.0000
H24 -0.681 1.716 4.446 -0.681 1.716 4.446 0.0005 0.0004 -0.0002 0.0000
H25 3.739 1.823 4.582 3.739 1.823 4.582 -0.0001 0.0002 -0.0002 0.0000
H26 -1.195 2.361 -0.052 -1.195 2.361 -0.052 -0.0005 0.0002 0.0000 0.0000
H27 4.539 1.378 -0.053 4.539 1.378 -0.053 0.0000 -0.0018 0.0037 0.0000
H28 1.669 6.312 -7.683 1.669 6.312 -7.683 0.0000 0.0006 -0.0001 0.0000
H29 -1.330 5.115 -8.701 -1.330 5.115 -8.701 0.0010 0.0007 -0.0022 0.0000
H30 1.389 3.100 -8.722 1.389 3.100 -8.722 -0.0003 -0.0002 -0.0004 0.0000

Sum of the work: 0.0503 hartree. Energy above the relaxed shape: 0.0434 hartree

CP(C)CSSCB(O)O:

atom x y z x0 y0 z0 Fx Fy Fz work
C1 -0.834 0.176 -4.843 -0.838 0.174 -4.854 -0.0067 -0.0251 -0.0161 0.0001
P2 1.455 -0.841 -2.482 1.502 -0.855 -2.510 0.0217 0.0065 -0.0016 0.0005
C3 4.130 -1.653 -4.660 4.132 -1.650 -4.634 0.0072 -0.0004 0.0230 0.0003
C4 2.706 2.390 -1.455 2.642 2.283 -1.496 -0.0360 -0.0440 0.0170 0.0032
S5 0.418 4.022 0.495 0.426 3.986 0.490 0.0031 0.0051 -0.0044 -0.0001
S6 0.443 1.963 3.691 0.404 1.932 3.734 -0.0064 -0.0062 0.0070 0.0004
C7 -2.173 -0.300 3.353 -2.149 -0.323 3.371 0.0129 0.0086 0.0017 0.0001
B8 -3.288 -1.011 5.983 -3.271 -1.065 6.045 -0.0106 -0.0173 0.0351 0.0015
O9 -3.193 0.543 8.102 -3.203 0.514 8.076 0.0057 -0.0019 -0.0251 0.0003
O10 -4.409 -3.365 6.299 -4.416 -3.347 6.282 0.0230 0.0252 -0.0445 0.0005
H11 -2.363 1.101 -3.889 -2.379 1.145 -3.894 -0.0093 0.0075 0.0037 0.0002
H12 -1.678 -1.534 -5.854 -1.616 -1.472 -5.813 0.0138 0.0223 0.0133 0.0014
H13 0.029 1.437 -6.216 -0.013 1.443 -6.254 -0.0018 0.0013 -0.0028 0.0001
H14 5.849 -2.073 -3.509 5.819 -2.043 -3.524 -0.0129 0.0044 -0.0090 0.0003
H15 4.548 -0.158 -5.995 4.538 -0.133 -5.969 0.0005 0.0047 -0.0014 0.0000
H16 3.685 -3.342 -5.706 3.659 -3.354 -5.687 -0.0035 -0.0071 -0.0034 0.0001
H17 2.998 3.477 -3.039 2.951 3.523 -3.125 0.0059 0.0296 -0.0389 0.0022
H18 4.438 2.137 -0.497 4.422 2.090 -0.478 0.0185 -0.0019 0.0144 0.0000
H19 -1.511 -1.891 2.289 -1.513 -1.950 2.290 0.0026 -0.0097 -0.0040 0.0003
H20 -3.614 0.608 2.249 -3.644 0.611 2.294 -0.0083 0.0069 -0.0061 0.0000
H21 -2.272 2.070 7.662 -2.347 2.073 7.710 -0.0053 -0.0051 0.0052 0.0003
H22 -5.058 -3.589 7.905 -5.109 -3.582 7.943 -0.0141 -0.0037 0.0372 0.0011

Sum of the work: 0.0128 hartree. Energy above the relaxed shape: 0.0126 hartree